Geometry and vibrations, calculated (gas phase, Å, at the energy minimum)

CN(C)[C@H]1CC[C@]2([C@H](N)O)OCC[C@H]2C1, C11H22N2O2

Frequencies (harmonic, cm-1): 51, 56, 68, 114, 175, 183, 215, 246, 255, 263, 280, 317, 326, 347, 360, 379, 411, 441, 453, 467, 479, 500, 533, 571, 613, 636, 657, 759, 809, 850, 865, 878, 900, 926, 946, 964, 997, 1021, 1026, 1052, 1064, 1066, 1080, 1101, 1116, 1125, 1135, 1155, 1165, 1172, 1181, 1199, 1206, 1226, 1246, 1264, 1275, 1281, 1298, 1308, 1320, 1332, 1341, 1368, 1379, 1383, 1393, 1400, 1425, 1428, 1441, 1450, 1473, 1495, 1499, 1501, 1504, 1508, 1513, 1519, 1528, 1538, 1659, 2862, 2927, 2934, 2986, 3038, 3046, 3048, 3051, 3077, 3080, 3090, 3092, 3097, 3101, 3120, 3125, 3141, 3144, 3145, 3494, 3590, 3797
Zero-point energy: 210.8 kcal/mol
Entropy at 298.15 K (vibrations below 60 cm^-1 counted as 60): 500.3 J/(mol K)
Rotational constants (GHz): 1.053, 0.403, 0.361

37
CN(C)[C@H]1CC[C@]2([C@H](N)O)OCC[C@H]2C1
C -2.88 1.26 -1.79
N -2.61 0.29 -0.74
C -3.76 0.24 0.15
C -1.37 0.61 -0.02
C -1.13 -0.41 1.11
C 0.25 -0.33 1.78
C 1.32 -0.39 0.71
C 1.31 -1.77 0.00
N 1.37 -2.80 1.00
O 2.35 -1.86 -0.96
O 2.65 -0.19 1.21
C 3.36 0.72 0.35
C 2.45 1.06 -0.83
C 1.09 0.82 -0.19
C -0.18 0.71 -1.00
H -2.92 2.29 -1.41
H -2.13 1.21 -2.57
H -3.84 1.03 -2.24
H -3.87 1.17 0.73
H -4.66 0.10 -0.44
H -3.67 -0.59 0.85
H -1.47 1.61 0.45
H -1.88 -0.26 1.88
H -1.29 -1.41 0.70
H 0.34 -1.14 2.49
H 0.36 0.61 2.32
H 0.40 -1.90 -0.58
H 2.17 -2.65 1.61
H 1.49 -3.70 0.55
H 3.17 -1.75 -0.48
H 4.30 0.25 0.04
H 3.60 1.61 0.93
H 2.62 0.39 -1.68
H 2.58 2.09 -1.15
H 0.95 1.65 0.51
H -0.17 -0.16 -1.66
H -0.29 1.59 -1.63

CN(C)[C@H]1CC[C@]2([C@@H](N)O)OCC[C@@H]2C1, C11H22N2O2

Frequencies (harmonic, cm-1): 42, 54, 61, 83, 159, 168, 192, 201, 240, 262, 278, 299, 308, 336, 343, 366, 427, 434, 450, 475, 486, 496, 532, 550, 620, 653, 685, 740, 804, 844, 886, 894, 900, 915, 949, 982, 992, 1018, 1038, 1044, 1058, 1066, 1080, 1083, 1102, 1117, 1136, 1148, 1165, 1172, 1194, 1200, 1218, 1226, 1252, 1273, 1285, 1292, 1300, 1305, 1315, 1325, 1347, 1372, 1380, 1388, 1393, 1404, 1417, 1426, 1441, 1461, 1473, 1488, 1490, 1500, 1506, 1509, 1510, 1514, 1527, 1536, 1653, 2878, 2928, 2936, 3027, 3030, 3037, 3047, 3062, 3074, 3087, 3090, 3090, 3092, 3096, 3106, 3112, 3118, 3143, 3146, 3497, 3591, 3790
Zero-point energy: 210.5 kcal/mol
Entropy at 298.15 K (vibrations below 60 cm^-1 counted as 60): 509.7 J/(mol K)
Rotational constants (GHz): 1.040, 0.389, 0.349

37
CN(C)[C@H]1CC[C@]2([C@@H](N)O)OCC[C@@H]2C1
C -1.97 0.64 -3.01
N -1.20 -0.48 -2.49
C -1.92 -1.71 -2.77
C -0.92 -0.33 -1.06
C -0.11 -1.50 -0.52
C 0.19 -1.34 0.96
C 0.98 -0.07 1.28
C 2.46 -0.23 0.95
N 3.17 1.00 1.21
O 2.99 -1.35 1.66
O 0.92 0.18 2.70
C -0.04 1.21 2.98
C -0.76 1.49 1.67
C 0.32 1.16 0.64
C -0.14 0.96 -0.80
H -2.23 0.44 -4.04
H -2.91 0.80 -2.44
H -1.40 1.56 -2.98
H -2.85 -1.79 -2.18
H -1.30 -2.58 -2.57
H -2.19 -1.73 -3.83
H -1.88 -0.29 -0.51
H -0.65 -2.44 -0.65
H 0.81 -1.59 -1.10
H -0.76 -1.28 1.51
H 0.73 -2.20 1.35
H 2.59 -0.49 -0.10
H 3.04 1.25 2.18
H 4.16 0.85 1.06
H 2.74 -1.23 2.58
H 0.50 2.10 3.32
H -0.69 0.87 3.77
H -1.63 0.84 1.55
H -1.10 2.52 1.59
H 1.05 1.96 0.65
H -0.73 1.84 -1.08
H 0.74 0.95 -1.46

COc1ccc([C@](N)(C#N)CN)cc1, C10H13N3O

Frequencies (harmonic, cm-1): 29, 60, 104, 117, 123, 172, 200, 208, 257, 265, 289, 308, 326, 385, 417, 426, 434, 470, 502, 548, 594, 616, 645, 697, 739, 809, 832, 844, 848, 897, 913, 963, 982, 986, 1029, 1036, 1082, 1095, 1130, 1153, 1183, 1196, 1213, 1226, 1260, 1291, 1313, 1337, 1345, 1362, 1412, 1448, 1480, 1497, 1507, 1517, 1554, 1628, 1641, 1662, 1664, 2270, 3022, 3023, 3091, 3108, 3160, 3183, 3203, 3208, 3222, 3494, 3514, 3590, 3607
Zero-point energy: 140.0 kcal/mol
Entropy at 298.15 K (vibrations below 60 cm^-1 counted as 60): 483.6 J/(mol K)
Rotational constants (GHz): 1.670, 0.349, 0.321

27
COc1ccc([C@](N)(C#N)CN)cc1
C 0.14 4.08 2.22
O 0.13 3.74 0.85
C 0.17 2.41 0.54
C 0.20 1.39 1.49
C 0.25 0.06 1.06
C 0.28 -0.26 -0.29
C 0.26 -1.71 -0.72
N 0.94 -2.56 0.24
C 0.85 -1.85 -2.08
N 1.28 -2.00 -3.14
C -1.20 -2.20 -0.82
N -1.23 -3.60 -1.22
C 0.24 0.78 -1.23
C 0.19 2.10 -0.82
H 0.12 5.16 2.26
H 1.05 3.71 2.71
H -0.73 3.68 2.73
H 0.19 1.60 2.54
H 0.29 -0.74 1.79
H 1.94 -2.39 0.22
H 0.77 -3.53 -0.01
H -1.61 -2.11 0.19
H -1.75 -1.53 -1.48
H -2.13 -4.02 -1.00
H -1.09 -3.69 -2.22
H 0.27 0.56 -2.29
H 0.17 2.91 -1.53

COC(=O)[C@]1(Cl)CS[C@H]2OC[C@H](Cl)C[C@]23[C@@H](C)OCC[C@H]31, C14H20Cl2O4S

Frequencies (harmonic, cm-1): 42, 53, 72, 91, 103, 114, 130, 161, 165, 170, 201, 208, 212, 222, 247, 263, 295, 300, 314, 333, 350, 361, 370, 397, 405, 422, 439, 459, 498, 528, 571, 599, 632, 652, 666, 696, 736, 765, 783, 787, 849, 861, 869, 878, 899, 915, 944, 949, 965, 992, 998, 1030, 1049, 1063, 1089, 1097, 1117, 1127, 1145, 1151, 1176, 1184, 1186, 1195, 1207, 1220, 1243, 1253, 1263, 1280, 1282, 1302, 1305, 1317, 1323, 1329, 1340, 1361, 1369, 1383, 1389, 1395, 1410, 1413, 1421, 1432, 1461, 1478, 1486, 1490, 1496, 1502, 1507, 1508, 1509, 1514, 1797, 2935, 2980, 3019, 3023, 3062, 3066, 3070, 3070, 3072, 3095, 3098, 3109, 3109, 3125, 3134, 3146, 3155, 3157, 3168, 3185
Zero-point energy: 210.6 kcal/mol
Entropy at 298.15 K (vibrations below 60 cm^-1 counted as 60): 601.7 J/(mol K)
Rotational constants (GHz): 0.411, 0.193, 0.172

41
COC(=O)[C@]1(Cl)CS[C@H]2OC[C@H](Cl)C[C@]23[C@@H](C)OCC[C@H]31
C 4.17 0.87 2.30
O 2.86 0.91 1.70
C 1.93 0.24 2.37
O 2.14 -0.36 3.39
C 0.54 0.37 1.72
Cl -0.12 1.88 2.47
C -0.33 -0.76 2.23
S 0.07 -2.28 1.35
C -0.50 -1.81 -0.32
O -1.73 -2.42 -0.65
C -2.81 -1.93 0.11
C -3.12 -0.49 -0.25
Cl -4.11 -0.44 -1.75
C -1.87 0.40 -0.35
C -0.50 -0.29 -0.62
C -0.08 -0.16 -2.12
C -0.96 -0.83 -3.14
O 0.02 1.19 -2.52
C 1.06 1.87 -1.84
C 0.80 1.87 -0.35
C 0.63 0.44 0.17
H 4.51 -0.15 2.37
H 4.80 1.45 1.65
H 4.13 1.31 3.30
H -1.38 -0.51 2.13
H -0.12 -0.94 3.28
H 0.22 -2.29 -0.98
H -3.66 -2.57 -0.11
H -2.58 -2.01 1.17
H -3.79 -0.07 0.51
H -2.02 1.15 -1.11
H -1.80 0.94 0.60
H 0.93 -0.60 -2.17
H -1.93 -0.34 -3.18
H -0.49 -0.74 -4.11
H -1.12 -1.88 -2.92
H 1.09 2.88 -2.23
H 2.02 1.38 -2.06
H -0.10 2.45 -0.15
H 1.63 2.36 0.17
H 1.55 -0.10 -0.07

COC(=O)[C@]1(Cl)CS[C@H]2OC[C@H](Cl)C[C@]23[C@@H]1CCO[C@H]3C, C14H20Cl2O4S

Frequencies (harmonic, cm-1): 45, 52, 73, 94, 99, 122, 132, 153, 157, 159, 185, 206, 221, 249, 265, 268, 284, 299, 310, 315, 332, 333, 352, 376, 388, 410, 429, 456, 466, 500, 543, 568, 612, 628, 662, 713, 726, 755, 803, 831, 844, 864, 875, 899, 905, 942, 949, 967, 984, 1003, 1008, 1034, 1057, 1078, 1083, 1097, 1106, 1135, 1146, 1151, 1165, 1173, 1186, 1188, 1210, 1216, 1237, 1248, 1252, 1267, 1287, 1297, 1308, 1315, 1327, 1336, 1353, 1360, 1376, 1381, 1400, 1407, 1409, 1422, 1452, 1460, 1466, 1481, 1487, 1497, 1497, 1500, 1506, 1508, 1510, 1519, 1780, 2984, 2986, 3011, 3012, 3015, 3061, 3064, 3066, 3076, 3093, 3109, 3123, 3129, 3130, 3132, 3150, 3158, 3163, 3171, 3188
Zero-point energy: 210.6 kcal/mol
Entropy at 298.15 K (vibrations below 60 cm^-1 counted as 60): 604.7 J/(mol K)
Rotational constants (GHz): 0.314, 0.230, 0.203

41
COC(=O)[C@]1(Cl)CS[C@H]2OC[C@H](Cl)C[C@]23[C@@H]1CCO[C@H]3C
C 1.80 -3.51 -0.17
O 1.11 -2.52 -0.95
C 1.77 -1.38 -1.11
O 2.86 -1.17 -0.64
C 0.96 -0.37 -1.93
Cl 0.71 -1.16 -3.53
C 1.78 0.92 -2.21
S 1.24 2.41 -1.30
C 0.93 1.45 0.19
O 1.00 2.22 1.37
C 1.25 1.33 2.45
C 0.11 0.32 2.58
Cl 0.61 -0.91 3.79
C -0.25 -0.37 1.27
C -0.36 0.63 0.10
C -0.41 -0.03 -1.32
C -1.53 -1.07 -1.35
C -2.82 -0.31 -1.09
O -2.77 0.46 0.10
C -1.70 1.41 0.14
C -2.03 2.32 1.30
H 1.16 -4.39 -0.19
H 2.77 -3.72 -0.61
H 1.93 -3.15 0.85
H 2.83 0.73 -1.97
H 1.69 1.17 -3.26
H 1.76 0.74 0.22
H 1.34 1.93 3.35
H 2.19 0.80 2.28
H -0.75 0.81 3.02
H 0.53 -1.10 1.06
H -1.19 -0.91 1.41
H -0.74 0.78 -1.98
H -1.58 -1.54 -2.33
H -1.37 -1.85 -0.61
H -3.03 0.34 -1.94
H -3.66 -0.99 -0.96
H -1.73 2.02 -0.78
H -1.22 3.02 1.51
H -2.93 2.88 1.05
H -2.25 1.75 2.20

COC(=O)[C@]1(Cl)CS[C@H]2OC[C@H](Cl)C[C@@]23[C@@H](C)OCC[C@H]31, C14H20Cl2O4S

Frequencies (harmonic, cm-1): 15, 60, 72, 104, 124, 136, 152, 160, 164, 172, 191, 211, 219, 248, 252, 265, 283, 296, 304, 316, 325, 338, 350, 365, 418, 431, 439, 453, 485, 505, 545, 580, 581, 643, 673, 720, 726, 790, 812, 817, 848, 862, 871, 904, 909, 924, 944, 966, 981, 996, 1027, 1037, 1050, 1068, 1073, 1096, 1104, 1122, 1132, 1145, 1159, 1170, 1185, 1190, 1198, 1219, 1238, 1253, 1266, 1278, 1294, 1297, 1305, 1316, 1328, 1341, 1350, 1371, 1374, 1381, 1389, 1403, 1409, 1417, 1420, 1438, 1461, 1477, 1484, 1490, 1497, 1498, 1505, 1506, 1506, 1523, 1769, 2940, 3013, 3032, 3041, 3046, 3055, 3057, 3062, 3071, 3089, 3099, 3114, 3119, 3123, 3127, 3129, 3139, 3156, 3186, 3190
Zero-point energy: 210.6 kcal/mol
Entropy at 298.15 K (vibrations below 60 cm^-1 counted as 60): 599.1 J/(mol K)
Rotational constants (GHz): 0.396, 0.174, 0.169

41
COC(=O)[C@]1(Cl)CS[C@H]2OC[C@H](Cl)C[C@@]23[C@@H](C)OCC[C@H]31
C 4.79 1.45 -1.05
O 3.43 1.22 -1.43
C 2.56 1.35 -0.43
O 2.87 1.63 0.70
C 1.08 1.11 -0.81
Cl 0.93 0.89 -2.58
C 0.35 2.41 -0.44
S -1.44 2.30 -0.58
C -1.54 1.03 0.71
O -2.89 0.86 1.06
C -2.98 0.26 2.34
C -2.32 -1.12 2.33
Cl -2.26 -1.72 4.01
C -0.91 -1.06 1.74
C -0.88 -0.31 0.38
C -1.66 -1.19 -0.63
C -2.15 -0.59 -1.94
O -0.93 -2.40 -0.83
C 0.34 -2.19 -1.41
C 1.25 -1.43 -0.46
C 0.63 -0.11 0.04
H 4.91 2.46 -0.67
H 5.36 1.31 -1.96
H 5.10 0.74 -0.29
H 0.62 2.67 0.59
H 0.68 3.21 -1.09
H -1.00 1.46 1.57
H -4.04 0.18 2.58
H -2.48 0.89 3.08
H -2.94 -1.82 1.79
H -0.27 -0.54 2.46
H -0.53 -2.08 1.63
H -2.56 -1.52 -0.11
H -1.37 -0.12 -2.53
H -2.60 -1.40 -2.51
H -2.91 0.16 -1.74
H 0.75 -3.18 -1.60
H 0.25 -1.67 -2.37
H 2.21 -1.23 -0.95
H 1.45 -2.07 0.40
H 1.10 0.13 1.00